Bond strengths, calculated (gas phase, 298.15 K, some bonds left out, ±0.5 kcal/mol)

COC(=O)c1cccc(C(=O)CN(C)C)c1

| bond | radicals formed | bond dissociation enthalpy (kcal/mol) |
| --- | --- | --- |
| C-N | [CH2]C(=O)c1cccc(C(=O)OC)c1 + C[N]C | 72.7 |
| C-C | COC(=O)c1cccc([C]=O)c1 + [CH2]N(C)C | 75.4 |
| C-H | COC(=O)c1cccc(C(=O)[CH]N(C)C)c1 + [H] | 77.3 |
| C-N | C[N]CC(=O)c1cccc(C(=O)OC)c1 + [CH3] | 79.2 |
| C-O | [CH3] + CN(C)CC(=O)c1cccc(C([O])=O)c1 | 87.8 |
| C-H | [CH2]N(C)CC(=O)c1cccc(C(=O)OC)c1 + [H] | 92.9 |
| C-C | COC(=O)c1c[c]ccc1 + CN(C)C[C]=O | 96.4 |
| C-H | [CH2]OC(=O)c1cccc(C(=O)CN(C)C)c1 + [H] | 99.2 |
| C-O | C[O] + CN(C)CC(=O)c1cccc([C]=O)c1 | 100.7 |
| C-C | CO[C]=O + CN(C)CC(=O)c1c[c]ccc1 | 107.8 |
| C-H | COC(=O)c1[c]c(C(=O)CN(C)C)ccc1 + [H] | 112.1 |
| C-H | COC(=O)c1cc[c]c(C(=O)CN(C)C)c1 + [H] | 112.9 |
| C-H | COC(=O)c1c[c]cc(C(=O)CN(C)C)c1 + [H] | 112.9 |
| C-H | COC(=O)c1[c]ccc(C(=O)CN(C)C)c1 + [H] | 113.7 |

C#CCC1CCOC1=O

| bond | radicals formed | bond dissociation enthalpy (kcal/mol) |
| --- | --- | --- |
| C-C | C#C[CH2] + O=C1[CH]CCO1 | 74.3 |
| C-H | C#C[CH]C1CCOC1=O + [H] | 89.8 |
| C-H | C#CC[C]1CCOC1=O + [H] | 92.9 |
| C-H | C#CCC1C[CH]OC1=O + [H] | 97.5 |
| C-H | C#CCC1[CH]COC1=O + [H] | 99.6 |
| C-C | [C]#C + [CH2]C1CCOC1=O | 125.8 |
| C-H | [C]#CCC1CCOC1=O + [H] | 133.4 |

COc1ccnc(N(C)C)n1

| bond | radicals formed | bond dissociation enthalpy (kcal/mol) |
| --- | --- | --- |
| C-O | [CH3] + CN(C)c1nccc([O])n1 | 76.1 |
| C-N | C[N]c1nccc(OC)n1 + [CH3] | 82.5 |
| C-H | [CH2]N(C)c1nccc(OC)n1 + [H] | 91.0 |
| C-H | [CH2]Oc1ccnc(N(C)C)n1 + [H] | 98.7 |
| C-N | COc1ccn[c]n1 + C[N]C | 102.7 |
| C-O | C[O] + CN(C)c1n[c]ccn1 | 104.9 |
| C-H | COc1c[c]nc(N(C)C)n1 + [H] | 106.9 |
| C-H | COc1[c]cnc(N(C)C)n1 + [H] | 117.2 |

C=CC=C=O

| bond | radicals formed | bond dissociation enthalpy (kcal/mol) |
| --- | --- | --- |
| C-H | C=C[C]=C=O + [H] | 96.7 |
| C-H | C=[C]C=C=O + [H] | 105.9 |
| C-C | [CH]=C + [CH]=C=O | 106.8 |
| C-H | [CH]=CC=C=O + [H] | 112.3 |

CC(=O)NC(N)Cc1ccncc1

| bond | radicals formed | bond dissociation enthalpy (kcal/mol) |
| --- | --- | --- |
| C-C | CC(=O)N[CH]N + [CH2]c1ccncc1 | 74.2 |
| C-N | CC(=O)N[CH]Cc1ccncc1 + [NH2] | 84.1 |
| C-C | [CH3] + NC(Cc1ccncc1)N[C]=O | 88.4 |
| C-H | CC(=O)NC(N)[CH]c1ccncc1 + [H] | 90.5 |
| C-H | CC(=O)N[C](N)Cc1ccncc1 + [H] | 92.0 |
| C-N | CC([NH])=O + N[CH]Cc1ccncc1 | 92.7 |
| C-N | C[C]=O + [NH]C(N)Cc1ccncc1 | 97.2 |
| C-H | [CH2]C(=O)NC(N)Cc1ccncc1 + [H] | 98.4 |
| N-H | CC(=O)NC([NH])Cc1ccncc1 + [H] | 100.7 |
| C-H | CC(=O)NC(N)Cc1c[c]ncc1 + [H] | 107.1 |
| C-H | CC(=O)NC(N)Cc1[c]cncc1 + [H] | 113.0 |

Fc1cccnc1S

| bond | radicals formed | bond dissociation enthalpy (kcal/mol) |
| --- | --- | --- |
| C-S | Fc1[c]nccc1 + [SH] | 85.1 |
| S-H | Fc1cccnc1[S] + [H] | 86.6 |
| C-H | Fc1cc[c]nc1S + [H] | 109.0 |
| C-H | Fc1c[c]cnc1S + [H] | 114.1 |
| C-H | Fc1[c]ccnc1S + [H] | 114.8 |
| C-F | [F] + Sc1[c]cccn1 | 125.1 |

Cc1ccn(C(N)=O)c1

| bond | radicals formed | bond dissociation enthalpy (kcal/mol) |
| --- | --- | --- |
| C-N | CC1=C[N]C=C1 + N[C]=O | 82.2 |
| C-H | [CH2]c1ccn(C(N)=O)c1 + [H] | 89.8 |
| C-N | Cc1ccn([C]=O)c1 + [NH2] | 99.4 |
| N-H | Cc1ccn(C([NH])=O)c1 + [H] | 109.6 |
| C-C | [CH3] + NC(=O)n1c[c]cc1 | 109.7 |
| C-H | Cc1c[c]n(C(N)=O)c1 + [H] | 118.3 |
| C-H | Cc1[c]n(C(N)=O)cc1 + [H] | 118.6 |
| C-H | Cc1[c]cn(C(N)=O)c1 + [H] | 119.1 |

CSCC(=O)N(C)CCl

| bond | radicals formed | bond dissociation enthalpy (kcal/mol) |
| --- | --- | --- |
| C-S | C[S] + [CH2]C(=O)N(C)CCl | 70.2 |
| C-S | [CH3] + CN(CCl)C(=O)C[S] | 75.6 |
| C-Cl | [CH2]N(C)C(=O)CSC + [Cl] | 79.2 |
| C-C | [CH2]SC + CN([C]=O)CCl | 79.5 |
| C-H | CS[CH]C(=O)N(C)CCl + [H] | 87.7 |
| C-N | C[N]C(=O)CSC + [CH2]Cl | 90.0 |
| C-N | CSCC(=O)[N]CCl + [CH3] | 92.2 |
| C-N | CSC[C]=O + C[N]CCl | 92.8 |
| C-H | [CH2]SCC(=O)N(C)CCl + [H] | 94.6 |
| C-H | [CH2]N(CCl)C(=O)CSC + [H] | 95.2 |
| C-H | CSCC(=O)N(C)[CH]Cl + [H] | 96.0 |